# Conformers of CCCN(C)C(=O)CS (computed, isolated molecules, atoms numbered as in the SMILES, hydrogens last, ±0.004 eV)

conformer: shape, energy above the lowest (eV)
1: C1-C2-C3-N4 177°; C2-C3-N4-C5 -88°; C3-N4-C6-O7 176°; N4-C6-C8-S9 87°; C6-C8-S9-H22 53°, 0.000
2: C1-C2-C3-N4 179°; C2-C3-N4-C5 64°; C3-N4-C6-O7 168°; N4-C6-C8-S9 83°; C6-C8-S9-H22 56°, 0.004
3: C1-C2-C3-N4 -64°; C2-C3-N4-C5 -79°; C3-N4-C6-O7 174°; N4-C6-C8-S9 86°; C6-C8-S9-H22 53°, 0.008
4: C1-C2-C3-N4 180°; C2-C3-N4-C5 86°; C3-N4-C6-O7 -4°; N4-C6-C8-S9 81°; C6-C8-S9-H22 53°, 0.010
5: C1-C2-C3-N4 -60°; C2-C3-N4-C5 -52°; C3-N4-C6-O7 -171°; N4-C6-C8-S9 -90°; C6-C8-S9-H22 -52°, 0.026